## Reaction energies (computed, isolated molecules, 298.15 K, ±0.8 kcal/mol)

reaction: type | reaction enthalpy (kcal/mol)
CCOC1CCC(CO)C1 + chlorine, ClCl = CC(Cl)OC1CCC(CO)C1 + hydrogen chloride, Cl: chlorination of a saturated carbon | -32.7
CCOC1CCC(Cc2noc(Br)c2N(C)C)C1 + hydrogen chloride, Cl = CCOC1CCC(Cc2noc(Cl)c2N(C)C)C1 + hydrogen bromide, Br: exchange of bromine for chlorine | 3.5